Calculated reaction enthalpies from bond strengths (gas phase, 298.15 K, bond dissociation enthalpies in kJ/mol, from a machine-learned potential, ±2 kJ/mol)

CCNC(=O)OCCO + OO -> O + O=C(NCCO)OCCO
Broken: H-C in CCNC(=O)OCCO 428.5, O-O in OO 209.5
Formed: H-O in O 496.4, C-O in O=C(NCCO)OCCO 399.3
ΔH = 638.0 - 895.7 = -257.7 kJ/mol